A distorted molecule, calculated positions (Å) and forces (kcal/mol/Å, ±0.2). Atoms in the order of the SMILES, hydrogens last

## OCC([SiH3])CO

Energy above the relaxed shape: 89.6 kcal/mol

{"atoms": ["O", "C", "C", "Si", "C", "O", "H", "H", "H", "H", "H", "H", "H", "H", "H", "H"],
 "positions": [[2.104, -0.772, 0.833], [0.811, -1.029, 0.032], [0.221, 0.226, -0.423], [-0.993, 0.025, -1.674], [-0.403, 0.763, 0.755], [0.459, 0.888, 2.011], [1.862, -0.239, 1.356], [1.196, -1.497, -0.971], [0.162, -1.797, 0.607], [0.956, 0.947, -0.599], [-1.872, -1.067, -1.4], [-0.183, -0.45, -2.828], [-1.55, 1.345, -2.005], [-0.932, 1.763, 0.656], [-1.344, -0.166, 1.336], [-0.066, 1.355, 2.67]],
 "forces": [[62.2, -282.3, -300.9], [96.5, -78.5, -25.5], [2.8, 2.5, 80.4], [-3.6, 0.9, -70.0], [-109.0, 7.1, 146.4], [-7.5, 3.1, -47.0], [-114.6, 268.8, 272.8], [-9.3, 0.6, 49.8], [18.8, 37.5, -23.5], [36.3, 19.0, -28.3], [-20.3, -9.4, 9.4], [-5.5, 3.2, -2.7], [-9.4, -1.7, 1.4], [12.4, -28.8, -1.8], [50.2, 61.4, -52.6], [0.0, -3.3, -8.0]]}